Relaxed molecules: calculated positions (bohr); atoms in the order of the SMILES, hydrogens last

O=C[C@H]1C=CCC[C@@H]1[C@H]1CO1:

23
O=C[C@H]1C=CCC[C@@H]1[C@H]1CO1
O 2.843 -4.748 -1.813
C 2.974 -3.841 0.274
C 1.207 -1.837 1.299
C 2.769 0.307 2.343
C 2.867 2.588 1.272
C 1.456 3.276 -1.086
C 0.456 0.949 -2.466
C -0.734 -0.960 -0.649
C -3.001 0.127 0.675
C -5.551 -0.272 -0.306
O -4.653 -1.681 1.825
H 4.465 -4.451 1.603
H 0.217 -2.746 2.880
H 3.852 -0.062 4.039
H 4.001 4.046 2.156
H -0.089 4.558 -0.596
H 2.695 4.352 -2.335
H 2.004 0.014 -3.452
H -0.924 1.507 -3.893
H -1.363 -2.607 -1.716
H -2.676 1.778 1.847
H -5.786 -1.369 -2.018
H -7.033 1.071 0.116

Double bonds: O1=C2, C4=C5

Angles: O1–C2–C3 125°, C2–C3–C4 109°, C2–C3–C8 113°, C4–C3–C8 113°, C3–C4–C5 123°, C4–C5–C6 124°, C5–C6–C7 112°, C6–C7–C8 112°, C3–C8–C7 110°, C3–C8–C9 110°, C7–C8–C9 112°, C8–C9–C10 121°, C8–C9–O11 115°, C10–C9–O11 59°, C9–C10–O11 59°, C9–O11–C10 61°

CN(C)C(=O)CC(=O)CF:

20
CN(C)C(=O)CC(=O)CF
C 3.900 -0.311 -3.041
N 2.022 0.911 -1.464
C 2.825 3.196 -0.199
C -0.171 -0.318 -0.966
O -0.718 -2.351 -1.922
C -2.024 0.968 0.816
C -4.205 -0.805 1.318
O -6.339 -0.361 0.644
C -3.644 -3.224 2.740
F -1.312 -3.096 3.920
H 3.039 -1.931 -3.951
H 4.577 1.016 -4.462
H 5.503 -0.939 -1.904
H 3.832 4.382 -1.546
H 4.097 2.782 1.376
H 1.220 4.259 0.503
H -2.779 2.683 -0.033
H -1.107 1.442 2.598
H -3.619 -4.779 1.399
H -5.092 -3.520 4.170

Double bonds: C4=O5, C7=O8

Angles: C1–N2–C3 116°, C1–N2–C4 119°, C3–N2–C4 124°, N2–C4–O5 123°, N2–C4–C6 117°, O5–C4–C6 120°, C4–C6–C7 109°, C6–C7–O8 123°, C6–C7–C9 118°, O8–C7–C9 120°, C7–C9–F10 111°

NC/C=C/c1cccc(Br)c1:

21
NC/C=C/c1cccc(Br)c1
N 4.671 5.745 -1.030
C 4.226 3.362 -2.363
C 1.771 2.254 -1.518
C 1.554 -0.065 -0.537
C -0.789 -1.269 0.336
C -3.069 0.043 0.607
C -5.227 -1.190 1.432
C -5.178 -3.757 2.016
C -2.911 -5.044 1.758
Br -2.772 -8.524 2.554
C -0.734 -3.839 0.936
H 4.949 5.408 0.831
H 6.248 6.598 -1.688
H 4.120 3.800 -4.376
H 5.729 1.959 -2.113
H 0.136 3.472 -1.720
H 3.244 -1.217 -0.379
H -3.151 2.040 0.194
H -6.975 -0.153 1.637
H -6.850 -4.725 2.666
H 1.007 -4.894 0.754

Double bond: C3=C4
Aromatic bonds: C5:C6, C5:C11, C6:C7, C7:C8, C8:C9, C9:C11

Angles: N1–C2–C3 109°, C2–C3–C4 123°, C3–C4–C5 126°, C4–C5–C6 123°, C4–C5–C11 118°, C6–C5–C11 119°, C5–C6–C7 121°, C6–C7–C8 121°, C7–C8–C9 118°, C8–C9–Br10 119°, C8–C9–C11 122°, Br10–C9–C11 119°, C5–C11–C9 120°